Calculated bonds broken and formed (isolated molecules, 298.15 K, bond dissociation enthalpies in kJ/mol, machine-learned potential, ±3 kJ/mol)

NC(=O)CNc1cccc(Cl)c1 + methane, C → Cc1cc(Cl)cc(NCC(N)=O)c1 + hydrogen, [H][H]; broken C-H in NC(=O)CNc1cccc(Cl)c1 472.3, C-H in methane, C 438.0; formed C-C in Cc1cc(Cl)cc(NCC(N)=O)c1 434.4, H-H in hydrogen, [H][H] 435.4; ΔH 910.3 - 869.8 = 40.5 kJ/mol

(4-nitrophenyl)cyclohexane, O=[N+]([O-])c1ccc(C2CCCCC2)cc1 + hydrogen fluoride, F → fluorocyclohexane, FC1CCCCC1 + nitrobenzene, O=[N+]([O-])c1ccccc1; broken C-C in (4-nitrophenyl)cyclohexane, O=[N+]([O-])c1ccc(C2CCCCC2)cc1 433.1, F-H in hydrogen fluoride, F 570.3; formed C-F in fluorocyclohexane, FC1CCCCC1 483.8, C-H in nitrobenzene, O=[N+]([O-])c1ccccc1 474.3; ΔH 1003.4 - 958.1 = 45.3 kJ/mol

CC(=O)Nc1cccc(S(=O)(=O)NCC(C)C)c1 + chlorine, ClCl → CC(=O)Nc1cccc(S(=O)(=O)NCC(C)Cl)c1 + chloromethane, CCl; broken C-C in CC(=O)Nc1cccc(S(=O)(=O)NCC(C)C)c1 373.3, Cl-Cl in chlorine, ClCl 242.0; formed C-Cl in CC(=O)Nc1cccc(S(=O)(=O)NCC(C)Cl)c1 360.1, C-Cl in chloromethane, CCl 349.7; ΔH 615.3 - 709.8 = -94.5 kJ/mol